**Bond strengths, calculated (isolated molecules, 298.15 K, ±0.5 kcal/mol)**

CP(C)(=O)CBr

| bond | radicals formed | bond dissociation enthalpy (kcal/mol) |
| --- | --- | --- |
| C-H | [CH2]P(C)(=O)CBr + [H] | 103.3 |
| C-H | CP(C)(=O)[CH]Br + [H] | 97.7 |
| C-P | [CH3] + C[P](=O)CBr | 87.7 |
| C-P | C[P](C)=O + [CH2]Br | 83.9 |
| C-Br | [CH2]P(C)(C)=O + [Br] | 69.8 |

CC(=O)OC1CCCC(C(C)C)C1

| bond | radicals formed | bond dissociation enthalpy (kcal/mol) |
| --- | --- | --- |
| C-H | [CH2]C(C)C1CCCC(OC(C)=O)C1 + [H] | 101.3 |
| C-O | C[C]=O + CC(C)C1CCCC([O])C1 | 100.8 |
| C-H | CC(=O)OC1[CH]CCC(C(C)C)C1 + [H] | 100.3 |
| C-H | CC(=O)OC1[CH]C(C(C)C)CCC1 + [H] | 99.7 |
| C-H | CC(=O)O[C]1CCCC(C(C)C)C1 + [H] | 99.3 |
| C-H | CC(=O)OC1CC[CH]C(C(C)C)C1 + [H] | 99.0 |
| C-H | CC(=O)OC1C[CH]CC(C(C)C)C1 + [H] | 98.9 |
| C-H | [CH2]C(=O)OC1CCCC(C(C)C)C1 + [H] | 98.4 |
| C-H | CC(=O)OC1CCC[C](C(C)C)C1 + [H] | 96.9 |
| C-H | C[C](C)C1CCCC(OC(C)=O)C1 + [H] | 96.5 |
| C-C | [CH3] + CC(C)C1CCCC(O[C]=O)C1 | 93.5 |
| C-O | CC([O])=O + CC(C)C1C[CH]CCC1 | 91.0 |
| C-C | C[CH]C1CCCC(OC(C)=O)C1 + [CH3] | 87.1 |
| C-C | CC(=O)OC1C[CH]CCC1 + C[CH]C | 85.6 |

COC(O)(COc1ccccc1)CC(=O)O

| bond | radicals formed | bond dissociation enthalpy (kcal/mol) |
| --- | --- | --- |
| C-H | COC(O)(COc1[c]cccc1)CC(=O)O + [H] | 112.9 |
| C-H | COC(O)(COc1cc[c]cc1)CC(=O)O + [H] | 111.1 |
| C-H | COC(O)(COc1c[c]ccc1)CC(=O)O + [H] | 111.1 |
| O-H | COC([O])(COc1ccccc1)CC(=O)O + [H] | 109.7 |
| O-H | COC(O)(COc1ccccc1)CC([O])=O + [H] | 108.9 |
| C-O | COC(O)(C[C]=O)COc1ccccc1 + [OH] | 108.4 |
| C-O | COC(O)(C[O])CC(=O)O + [c]1ccccc1 | 100.0 |
| C-O | CO[C](COc1ccccc1)CC(=O)O + [OH] | 99.5 |
| C-H | COC(O)([CH]C(=O)O)COc1ccccc1 + [H] | 98.7 |
| C-H | [CH2]OC(O)(COc1ccccc1)CC(=O)O + [H] | 96.5 |
| C-H | COC(O)([CH]Oc1ccccc1)CC(=O)O + [H] | 94.4 |
| C-C | [CH2]C(O)(COc1ccccc1)OC + O=[C]O | 93.2 |
| C-O | C[O] + O=C(O)C[C](O)COc1ccccc1 | 87.5 |
| C-O | [CH3] + [O]C(O)(COc1ccccc1)CC(=O)O | 84.7 |
| C-C | CO[C](O)CC(=O)O + [CH2]Oc1ccccc1 | 84.6 |
| C-C | CO[C](O)COc1ccccc1 + [CH2]C(=O)O | 83.1 |
| C-O | [CH2]C(O)(CC(=O)O)OC + [O]c1ccccc1 | 65.2 |

N#CCNc1cccc(Cl)c1

| bond | radicals formed | bond dissociation enthalpy (kcal/mol) |
| --- | --- | --- |
| C-H | N#CCNc1cc[c]c(Cl)c1 + [H] | 115.6 |
| C-H | N#CCNc1[c]c(Cl)ccc1 + [H] | 114.2 |
| C-H | N#CCNc1[c]ccc(Cl)c1 + [H] | 113.1 |
| C-H | N#CCNc1c[c]cc(Cl)c1 + [H] | 113.0 |
| C-C | [C]#N + [CH2]Nc1cccc(Cl)c1 | 108.3 |
| C-N | N#CC[NH] + Clc1c[c]ccc1 | 101.3 |
| C-Cl | N#CCNc1c[c]ccc1 + [Cl] | 96.9 |
| N-H | N#CC[N]c1cccc(Cl)c1 + [H] | 89.5 |
| C-H | N#C[CH]Nc1cccc(Cl)c1 + [H] | 82.0 |
| C-N | [CH2]C#N + [NH]c1cccc(Cl)c1 | 63.8 |

COC(=O)CC(Cl)C(=O)O

| bond | radicals formed | bond dissociation enthalpy (kcal/mol) |
| --- | --- | --- |
| O-H | COC(=O)CC(Cl)C([O])=O + [H] | 110.0 |
| C-O | COC(=O)CC(Cl)[C]=O + [OH] | 109.4 |
| C-O | C[O] + O=[C]CC(Cl)C(=O)O | 100.5 |
| C-H | [CH2]OC(=O)CC(Cl)C(=O)O + [H] | 98.8 |
| C-H | COC(=O)[CH]C(Cl)C(=O)O + [H] | 95.7 |
| C-C | CO[C]=O + [CH2]C(Cl)C(=O)O | 92.8 |
| C-H | COC(=O)C[C](Cl)C(=O)O + [H] | 90.9 |
| C-O | [CH3] + [O]C(=O)CC(Cl)C(=O)O | 88.9 |
| C-C | COC(=O)C[CH]Cl + O=[C]O | 86.4 |
| C-C | [CH2]C(=O)OC + O=C(O)[CH]Cl | 77.7 |
| C-Cl | COC(=O)C[CH]C(=O)O + [Cl] | 74.2 |

N#CC[SiH2]CC(N)=O

| bond | radicals formed | bond dissociation enthalpy (kcal/mol) |
| --- | --- | --- |
| C-C | [C]#N + [CH2][SiH2]CC(N)=O | 122.6 |
| N-H | N#CC[SiH2]CC([NH])=O + [H] | 113.0 |
| C-N | N#CC[SiH2]C[C]=O + [NH2] | 100.4 |
| C-H | N#CC[SiH2][CH]C(N)=O + [H] | 96.9 |
| Si-H | N#CC[SiH]CC(N)=O + [H] | 93.9 |
| C-H | N#C[CH][SiH2]CC(N)=O + [H] | 93.5 |
| C-Si | N#CC[SiH2] + [CH2]C(N)=O | 89.9 |
| C-C | [CH2][SiH2]CC#N + N[C]=O | 88.5 |
| C-Si | [CH2]C#N + NC(=O)C[SiH2] | 86.5 |